# Computed tautomers (isolated molecules, 298.15 K, from a machine-learned potential, ±0.5 kcal/mol)

tautomer A           tautomer B              ΔH (A to B) (kcal/mol)  ΔG (A to B) (kcal/mol)  B at equilibrium (%)
CCN1CCC(N(C)C)CC1=O  CCN1CCC(N(C)C)C=C1O     24.2                    24.6                    <1
NNc1ccc2c(n1)CCCC2   NN=c1ccc2c([nH]1)CCCC2  8.9                     8.5                     <1
NNc1ccc2c(n1)CCCC2   NNC1=CC=C2CCCC=C2N1     24.9                    24.8                    <1
CN(C)C1CCCC(C=O)C1   CN(C)C1CCCC(=CO)C1      7.6                     7.5                     <1
CC(=O)C1CC(Cl)C1     CC(O)=C1CC(Cl)C1        11.4                    11.7                    <1
CC(=O)C1CC(Cl)C1     C=C(O)C1CC(Cl)C1        10.9                    11.7                    <1